Isomers, computed (isolated molecules, 298.15 K, ±0.3 kcal/mol)

**C5H9NO**

isomer	relative enthalpy (kcal/mol)
C#CC[C@H](N)CO	15.9
C=COC/C=C\N	8.5
CC(=O)C[C@H]1CN1	0.0

**C2H5O6P**

isomer	relative enthalpy (kcal/mol)
O=C(CO)OP(=O)(O)O	8.0
O=C(O)COP(=O)(O)O	0.0

**C10H23N5O3S2**

isomer	relative enthalpy (kcal/mol)
C[C@H]1S[C@H](N)N[C@]1(N[C@@H](CN)C1(O)CCC1)S(N)(=O)=O	5.2
C[C@H]1S[C@H](N)N[C@@]1(N[C@H](CN)C1(O)CCC1)S(N)(=O)=O	3.8
C[C@H]1S[C@H](N)N[C@@]1(N[C@@H](CN)C1(O)CCC1)S(N)(=O)=O	1.1
C[C@H]1S[C@H](N)N[C@]1(N[C@H](CN)C1(O)CCC1)S(N)(=O)=O	0.0